**Bonds broken and formed, calculated (isolated molecules, 298.15 K, bond dissociation enthalpies in kJ/mol, machine-learned potential, ±3 kJ/mol)**

O=[N+]([O-])c1ccc(-c2ccc(CCO)[nH]2)cc1 + CCl (chloromethane) -> Cc1ccc(CCO)[nH]1 + O=[N+]([O-])c1ccc(Cl)cc1
Broken: C-C in O=[N+]([O-])c1ccc(-c2ccc(CCO)[nH]2)cc1 538.0, C-Cl in CCl (chloromethane) 349.7
Formed: C-C in Cc1ccc(CCO)[nH]1 462.6, C-Cl in O=[N+]([O-])c1ccc(Cl)cc1 404.5
ΔH = 887.7 - 867.1 = 20.6 kJ/mol